Relaxed molecules, calculated positions (Å). Atoms in the order of the SMILES, hydrogens last

FC(F)(F)/C=C/C=C/C=C\S:

Double bonds: C5=C6, C7=C8, C9=C10

Angles: F1–C2–F3 107°, F1–C2–F4 107°, F1–C2–C5 111°, F3–C2–F4 107°, F3–C2–C5 113°, F4–C2–C5 111°, C2–C5–C6 123°, C5–C6–C7 123°, C6–C7–C8 123°, C7–C8–C9 124°, C8–C9–C10 125°, C9–C10–S11 124°

C5=C6 E: C2 and C7 on opposite sides
C7=C8 E: C6 and C9 on opposite sides
C9=C10 Z: C8 and S11 on the same side

atom x y z
F1 1.087 4.138 1.830
C2 0.032 3.597 1.202
F3 0.114 3.948 -0.084
F4 -1.059 4.192 1.708
C5 -0.016 2.124 1.399
C6 0.015 1.251 0.385
C7 -0.031 -0.181 0.570
C8 -0.005 -1.051 -0.459
C9 -0.050 -2.484 -0.297
C10 -0.020 -3.371 -1.307
S11 0.080 -2.916 -2.997
H12 -0.081 1.807 2.431
H13 0.080 1.621 -0.630
H14 -0.088 -0.556 1.586
H15 0.053 -0.656 -1.469
H16 -0.109 -2.872 0.712
H17 -0.057 -4.431 -1.105
H18 0.056 -4.161 -3.476

FC(F)[SiH2]CCCl:

Angles: F1–C2–F3 107°, F1–C2–Si4 110°, F3–C2–Si4 109°, C2–Si4–C5 109°, Si4–C5–C6 114°, C5–C6–Cl7 111°

atom x y z
F1 -2.240 -0.274 -0.034
C2 -1.452 -1.110 0.719
F3 -1.125 -2.172 -0.086
Si4 0.141 -0.198 1.247
C5 1.145 0.218 -0.274
C6 0.402 1.062 -1.289
Cl7 1.466 1.508 -2.660
H8 -2.078 -1.498 1.524
H9 0.890 -1.103 2.138
H10 -0.278 1.009 1.984
H11 2.045 0.743 0.053
H12 1.474 -0.713 -0.738
H13 0.050 1.998 -0.865
H14 -0.442 0.531 -1.718

C#CCCC(=O)C[C@H](O)c1ccccc1:

Double bond: C5=O6
Triple bond: C1#C2
Aromatic bonds: C10:C11, C10:C15, C11:C12, C12:C13, C13:C14, C14:C15

Angles: C1–C2–C3 178°, C2–C3–C4 111°, C3–C4–C5 113°, C4–C5–O6 122°, C4–C5–C7 116°, O6–C5–C7 122°, C5–C7–C8 113°, C7–C8–O9 110°, C7–C8–C10 110°, O9–C8–C10 109°, C8–C10–C11 120°, C8–C10–C15 121°, C11–C10–C15 119°, C10–C11–C12 121°, C11–C12–C13 120°, C12–C13–C14 120°, C13–C14–C15 120°, C10–C15–C14 120°

C8 [C@H]: H23, O9, C10 anticlockwise seen from C7

atom x y z
C1 -0.980 -0.020 -6.183
C2 -0.793 -0.615 -5.153
C3 -0.566 -1.303 -3.883
C4 -0.392 -0.314 -2.737
C5 -0.170 -0.992 -1.408
O6 -0.087 -2.201 -1.316
C7 -0.068 -0.089 -0.201
C8 0.300 -0.833 1.081
O9 -0.688 -1.793 1.397
C10 0.428 0.138 2.225
C11 1.610 0.860 2.386
C12 1.731 1.802 3.400
C13 0.668 2.026 4.270
C14 -0.509 1.301 4.118
C15 -0.632 0.362 3.100
H16 -1.147 0.491 -7.099
H17 -1.402 -1.968 -3.671
H18 0.318 -1.936 -3.959
H19 -1.266 0.337 -2.648
H20 0.452 0.353 -2.926
H21 0.656 0.701 -0.413
H22 -1.033 0.407 -0.063
H23 1.265 -1.327 0.930
H24 -0.680 -2.421 0.667
H25 2.443 0.678 1.719
H26 2.654 2.351 3.517
H27 0.761 2.754 5.063
H28 -1.335 1.465 4.797
H29 -1.538 -0.215 2.987

CN(C)[C@H](O)[C@H](O)CF:

Angles: C1–N2–C3 110°, C1–N2–C4 113°, C3–N2–C4 112°, N2–C4–O5 111°, N2–C4–C6 110°, O5–C4–C6 112°, C4–C6–O7 110°, C4–C6–C8 112°, O7–C6–C8 106°, C6–C8–F9 110°

C4 [C@H]: H16, O5, C6 anticlockwise seen from N2
C6 [C@H]: H18, O7, C8 anticlockwise seen from C4

atom x y z
C1 0.549 1.040 1.644
N2 0.366 1.079 0.194
C3 -0.191 2.363 -0.213
C4 -0.404 -0.025 -0.316
O5 -1.643 -0.126 0.363
C6 0.409 -1.317 -0.208
O7 1.727 -1.098 -0.656
C8 -0.147 -2.409 -1.097
F9 -1.443 -2.737 -0.690
H10 1.022 0.105 1.940
H11 1.210 1.856 1.927
H12 -0.396 1.143 2.183
H13 -0.284 2.392 -1.297
H14 -1.174 2.546 0.231
H15 0.486 3.157 0.097
H16 -0.572 0.183 -1.380
H17 -2.049 -0.964 0.124
H18 0.390 -1.661 0.831
H19 1.876 -0.150 -0.521
H20 0.464 -3.306 -1.029
H21 -0.196 -2.071 -2.130

O=C1OC[C@H](OC(F)(F)F)[C@@H]1O:

Double bond: O1=C2

Angles: O1–C2–O3 125°, O1–C2–C11 126°, O3–C2–C11 109°, C2–O3–C4 110°, O3–C4–C5 105°, C4–C5–O6 110°, C4–C5–C11 100°, O6–C5–C11 108°, C5–O6–C7 115°, O6–C7–F8 112°, O6–C7–F9 112°, O6–C7–F10 108°, F8–C7–F9 106°, F8–C7–F10 109°, F9–C7–F10 109°, C2–C11–C5 101°, C2–C11–O12 113°, C5–C11–O12 117°

C5 [C@H]: H15, O6, C11 anticlockwise seen from C4

atom x y z
O1 -1.033 -1.136 -2.657
C2 -0.274 -0.909 -1.764
O3 0.292 -1.846 -0.980
C4 1.015 -1.205 0.092
C5 0.462 0.213 0.161
O6 -0.798 0.217 0.836
C7 -0.765 0.645 2.105
F8 0.078 -0.076 2.861
F9 -0.367 1.915 2.205
F10 -1.975 0.541 2.611
C11 0.194 0.465 -1.313
O12 -0.700 1.480 -1.618
H13 0.835 -1.771 0.999
H14 2.078 -1.204 -0.147
H15 1.145 0.926 0.615
H16 1.168 0.636 -1.789
H17 -1.354 1.108 -2.220

CS(=O)(=O)OCS:

Double bonds: S2=O3, S2=O4

Angles: C1–S2–O3 110°, C1–S2–O4 110°, C1–S2–O5 97°, O3–S2–O4 119°, O3–S2–O5 109°, O4–S2–O5 109°, S2–O5–C6 114°, O5–C6–S7 109°

atom x y z
C1 1.795 -1.188 -0.238
S2 0.667 0.026 -0.809
O3 1.280 1.312 -0.780
O4 0.032 -0.416 -2.005
O5 -0.367 -0.086 0.395
C6 -1.554 0.723 0.237
S7 -2.627 0.484 1.640
H8 2.600 -1.220 -0.968
H9 2.171 -0.882 0.733
H10 1.281 -2.141 -0.185
H11 -1.264 1.765 0.134
H12 -2.096 0.393 -0.646
H13 -1.917 1.232 2.492